Vibrations (computed, isolated molecules, harmonic)

O=S(=O)(N[C@H]1CC[C@@H]2NSC[C@@H]2C1)C1CCCC1, C12H22N2O2S2:

Vibrational wavenumbers, cm⁻¹: 18, 36, 38, 53, 62, 112, 148, 172, 180, 228, 244, 262, 274, 285, 317, 350, 373, 380, 427, 444, 454, 523, 536, 545, 570, 596, 629, 640, 663, 703, 718, 746, 787, 838, 841, 882, 886, 896, 915, 925, 931, 936, 944, 951, 960, 980, 1019, 1036, 1052, 1060, 1065, 1094, 1103, 1108, 1122, 1140, 1152, 1168, 1176, 1200, 1202, 1234, 1238, 1239, 1265, 1271, 1290, 1294, 1302, 1312, 1320, 1329, 1335, 1352, 1355, 1357, 1359, 1363, 1374, 1381, 1387, 1403, 1438, 1461, 1488, 1490, 1497, 1497, 1498, 1503, 1509, 1518, 3010, 3013, 3032, 3041, 3042, 3047, 3057, 3059, 3062, 3067, 3071, 3082, 3088, 3096, 3100, 3108, 3113, 3122, 3125, 3127, 3491, 3563
Zero-point energy: 910.8 kJ/mol
Entropy at 298.15 K (vibrations below 60 cm^-1 counted as 60): 558.5 J/(mol K)
Rotational constants (GHz): 0.879, 0.156, 0.153

O=S(=O)(N[C@H]1CCC[C@@H](Br)C1)c1ccccc1, C12H16BrNO2S:

Vibrational wavenumbers, cm⁻¹: 15, 18, 27, 76, 104, 132, 156, 169, 189, 254, 264, 282, 304, 317, 349, 398, 406, 421, 438, 470, 483, 486, 560, 594, 599, 622, 701, 721, 731, 768, 818, 862, 865, 879, 914, 932, 949, 954, 992, 997, 1014, 1016, 1046, 1055, 1088, 1098, 1113, 1122, 1124, 1148, 1168, 1176, 1192, 1199, 1208, 1244, 1272, 1295, 1311, 1327, 1332, 1346, 1357, 1373, 1375, 1382, 1392, 1400, 1460, 1481, 1487, 1491, 1496, 1509, 1517, 1633, 1638, 3012, 3029, 3032, 3041, 3046, 3082, 3091, 3103, 3104, 3110, 3188, 3198, 3205, 3213, 3218, 3561
Zero-point energy: 707.8 kJ/mol
Entropy at 298.15 K (vibrations below 60 cm^-1 counted as 60): 538.6 J/(mol K)
Rotational constants (GHz): 0.495, 0.172, 0.143

O=S(=O)(N[C@H]1CCC[C@H](NO)C1)c1ccccn1, C11H17N3O3S:

Vibrational wavenumbers, cm⁻¹: 27, 51, 79, 90, 105, 137, 162, 183, 225, 242, 250, 271, 310, 320, 353, 363, 403, 408, 423, 445, 463, 492, 526, 541, 557, 576, 610, 630, 657, 747, 756, 789, 811, 836, 858, 901, 912, 917, 924, 950, 990, 1010, 1012, 1015, 1022, 1032, 1069, 1079, 1082, 1110, 1111, 1129, 1152, 1160, 1167, 1191, 1211, 1236, 1256, 1278, 1287, 1310, 1324, 1344, 1354, 1363, 1379, 1390, 1394, 1400, 1411, 1440, 1460, 1472, 1485, 1490, 1495, 1498, 1510, 1544, 1617, 1630, 2997, 3012, 3026, 3032, 3050, 3069, 3091, 3099, 3108, 3116, 3176, 3198, 3217, 3232, 3502, 3595, 3690
Zero-point energy: 762.1 kJ/mol
Entropy at 298.15 K (vibrations below 60 cm^-1 counted as 60): 533.1 J/(mol K)
Rotational constants (GHz): 0.615, 0.302, 0.225